**Enthalpies of isomers (calculated, isolated molecules, 298.15 K, ±0.01 eV)**

C13H25N3O2Si:

isomer: enthalpy above the lowest of these (eV)
- C[Si](C)(CC(N)=O)[C@]12CCNC[C@H](C=O)[C@H]1CCN2: 0.000
- C[Si](C)(CC(N)=O)[C@]12CCNC[C@@H](C=O)[C@H]1CCN2: 0.067
- C[Si](C)(CC(N)=O)[C@]12CCNC[C@@H](C=O)[C@@H]1CCN2: 0.136
- C[Si](C)(CC(N)=O)[C@]12CCNC[C@H](C=O)[C@@H]1CCN2: 0.179

C5H7ClO3:

- O=C(O)[C@H]1C[C@@H](Cl)CO1: 0.000
- O=C(O)[C@H]1C[C@H](Cl)CO1: 0.017